## Effects of one substituent, computed (gas phase, 298.15 K, ±0.6 kcal/mol)

### Bond dissociation enthalpy

{"substituent": "amino", "molecule": "NC(=O)COC(=O)c1cccc(N)c1", "product": "[CH2]C(N)=O + Nc1cccc(C([O])=O)c1", "bond_dissociation_enthalpy_kcal_per_mol": 84.3}
{"substituent": "tert-butyl", "molecule": "CC(C)(C)c1cccc(C(=O)OCC(N)=O)c1", "product": "CC(C)(C)c1cccc(C([O])=O)c1 + [CH2]C(N)=O", "bond_dissociation_enthalpy_kcal_per_mol": 84.3}
{"substituent": "ethyl", "molecule": "CCc1cccc(C(=O)OCC(N)=O)c1", "product": "CCc1cccc(C([O])=O)c1 + [CH2]C(N)=O", "bond_dissociation_enthalpy_kcal_per_mol": 84.4}
{"substituent": "methyl", "molecule": "Cc1cccc(C(=O)OCC(N)=O)c1", "product": "Cc1cccc(C([O])=O)c1 + [CH2]C(N)=O", "bond_dissociation_enthalpy_kcal_per_mol": 84.4}
{"substituent": "methylthio", "molecule": "CSc1cccc(C(=O)OCC(N)=O)c1", "product": "CSc1cccc(C([O])=O)c1 + [CH2]C(N)=O", "bond_dissociation_enthalpy_kcal_per_mol": 84.5}
{"substituent": "mercapto", "molecule": "NC(=O)COC(=O)c1cccc(S)c1", "product": "[CH2]C(N)=O + [O]C(=O)c1cccc(S)c1", "bond_dissociation_enthalpy_kcal_per_mol": 84.8}
{"substituent": "carbamoyl", "molecule": "NC(=O)COC(=O)c1cccc(C(N)=O)c1", "product": "[CH2]C(N)=O + NC(=O)c1cccc(C([O])=O)c1", "bond_dissociation_enthalpy_kcal_per_mol": 85.2}
{"substituent": "cyano", "molecule": "N#Cc1cccc(C(=O)OCC(N)=O)c1", "product": "N#Cc1cccc(C([O])=O)c1 + [CH2]C(N)=O", "bond_dissociation_enthalpy_kcal_per_mol": 85.3}
{"substituent": "carboxy", "molecule": "NC(=O)COC(=O)c1cccc(C(=O)O)c1", "product": "[CH2]C(N)=O + [O]C(=O)c1cccc(C(=O)O)c1", "bond_dissociation_enthalpy_kcal_per_mol": 85.4}
{"substituent": "acetoxy", "molecule": "CC(=O)Oc1cccc(C(=O)OCC(N)=O)c1", "product": "CC(=O)Oc1cccc(C([O])=O)c1 + [CH2]C(N)=O", "bond_dissociation_enthalpy_kcal_per_mol": 85.5}
{"substituent": "acetamido", "molecule": "CC(=O)Nc1cccc(C(=O)OCC(N)=O)c1", "product": "CC(=O)Nc1cccc(C([O])=O)c1 + [CH2]C(N)=O", "bond_dissociation_enthalpy_kcal_per_mol": 85.8}
{"substituent": "methylsulfonyl", "molecule": "CS(=O)(=O)c1cccc(C(=O)OCC(N)=O)c1", "product": "CS(=O)(=O)c1cccc(C([O])=O)c1 + [CH2]C(N)=O", "bond_dissociation_enthalpy_kcal_per_mol": 86.1}

### Proton affinity

{"substituent": "nitro", "molecule": "O=[N+]([O-])CS(=O)(=O)NCO", "product": "O=[N+]([O-])CS(=O)(=[OH+])NCO", "proton_affinity_kcal_per_mol": 183.8}
{"substituent": "chloro", "molecule": "O=S(=O)(CCl)NCO", "product": "O=S(=[OH+])(CCl)NCO", "proton_affinity_kcal_per_mol": 187.6}
{"substituent": "fluoro", "molecule": "O=S(=O)(CF)NCO", "product": "O=S(=[OH+])(CF)NCO", "proton_affinity_kcal_per_mol": 187.8}
{"substituent": "methylsulfonyl", "molecule": "CS(=O)(=O)CS(=O)(=O)NCO", "product": "CS(=O)(=O)CS(=O)(=[OH+])NCO", "proton_affinity_kcal_per_mol": 191.8}
{"substituent": "methylthio", "molecule": "CSCS(=O)(=O)NCO", "product": "CSCS(=O)(=[OH+])NCO", "proton_affinity_kcal_per_mol": 192.7}
{"substituent": "H", "molecule": "CS(=O)(=O)NCO", "product": "CS(=O)(=[OH+])NCO", "proton_affinity_kcal_per_mol": 192.7}
{"substituent": "carboxy", "molecule": "O=C(O)CS(=O)(=O)NCO", "product": "O=C(O)CS(=O)(=[OH+])NCO", "proton_affinity_kcal_per_mol": 195.0}
{"substituent": "vinyl", "molecule": "C=CCS(=O)(=O)NCO", "product": "C=CCS(=O)(=[OH+])NCO", "proton_affinity_kcal_per_mol": 195.1}
{"substituent": "ethyl", "molecule": "CCCS(=O)(=O)NCO", "product": "CCCS(=O)(=[OH+])NCO", "proton_affinity_kcal_per_mol": 196.0}
{"substituent": "benzyl", "molecule": "O=S(=O)(CCc1ccccc1)NCO", "product": "O=S(=[OH+])(CCc1ccccc1)NCO", "proton_affinity_kcal_per_mol": 196.6}
{"substituent": "tert-butyl", "molecule": "CC(C)(C)CS(=O)(=O)NCO", "product": "CC(C)(C)CS(=O)(=[OH+])NCO", "proton_affinity_kcal_per_mol": 197.3}
{"substituent": "hydroxymethyl", "molecule": "O=S(=O)(CCO)NCO", "product": "O=S(=[OH+])(CCO)NCO", "proton_affinity_kcal_per_mol": 198.4}

{"substituent": "cyano", "molecule": "COC(=O)N1CCC(C#N)CC1=O", "product": "COC(=O)N1CCC(C#N)CC1=[OH+]", "proton_affinity_kcal_per_mol": 216.5}
{"substituent": "methylsulfonyl", "molecule": "COC(=O)N1CCC(S(C)(=O)=O)CC1=O", "product": "COC(=O)N1CCC(S(C)(=O)=O)CC1=[OH+]", "proton_affinity_kcal_per_mol": 222.9}
{"substituent": "vinyl", "molecule": "C=CC1CCN(C(=O)OC)C(=O)C1", "product": "C=CC1CCN(C(=O)OC)C(=[OH+])C1", "proton_affinity_kcal_per_mol": 223.1}
{"substituent": "hydroxy", "molecule": "COC(=O)N1CCC(O)CC1=O", "product": "COC(=O)N1CCC(O)CC1=[OH+]", "proton_affinity_kcal_per_mol": 223.4}
{"substituent": "methyl", "molecule": "COC(=O)N1CCC(C)CC1=O", "product": "COC(=O)N1CCC(C)CC1=[OH+]", "proton_affinity_kcal_per_mol": 223.6}
{"substituent": "methylthio", "molecule": "COC(=O)N1CCC(SC)CC1=O", "product": "COC(=O)N1CCC(SC)CC1=[OH+]", "proton_affinity_kcal_per_mol": 223.9}
{"substituent": "ethyl", "molecule": "CCC1CCN(C(=O)OC)C(=O)C1", "product": "CCC1CCN(C(=O)OC)C(=[OH+])C1", "proton_affinity_kcal_per_mol": 224.3}
{"substituent": "methoxy", "molecule": "COC(=O)N1CCC(OC)CC1=O", "product": "COC(=O)N1CCC(OC)CC1=[OH+]", "proton_affinity_kcal_per_mol": 224.5}
{"substituent": "isopropyl", "molecule": "COC(=O)N1CCC(C(C)C)CC1=O", "product": "COC(=O)N1CCC(C(C)C)CC1=[OH+]", "proton_affinity_kcal_per_mol": 224.5}
{"substituent": "amino", "molecule": "COC(=O)N1CCC(N)CC1=O", "product": "COC(=O)N1CCC(N)CC1=[OH+]", "proton_affinity_kcal_per_mol": 225.7}
{"substituent": "methoxycarbonyl", "molecule": "COC(=O)C1CCN(C(=O)OC)C(=O)C1", "product": "COC(=O)C1CCN(C(=O)OC)C(=[OH+])C1", "proton_affinity_kcal_per_mol": 225.9}
{"substituent": "acetamido", "molecule": "COC(=O)N1CCC(NC(C)=O)CC1=O", "product": "COC(=O)N1CCC(NC(C)=O)CC1=[OH+]", "proton_affinity_kcal_per_mol": 228.6}